## Calculated conformers (isolated molecules, atoms numbered as in the SMILES, hydrogens last, ±0.1 kcal/mol)

### CCc1c(N)ccc2c1[C@H](Cl)[C@H](Cl)CC[C@@H]2F

conformer: shape, ΔE (kcal/mol)
- 1: C1-C2-C3-C4 90°; C3-C4-N5-H23 -165°, 0.00
- 2: C1-C2-C3-C4 -93°; C3-C4-N5-H23 36°, 0.49
- 3: C1-C2-C3-C4 -78°; C3-C4-N5-H23 165°, 1.20
- 4: C1-C2-C3-C4 -87°; C3-C4-N5-H23 -29°, 1.21

### CCc1c(N)ccc2c1[C@H](Cl)[C@@H](Cl)CC[C@@H]2F

- 1: C1-C2-C3-C4 84°; C3-C4-N5-H23 28°, 0.00
- 2: C1-C2-C3-C4 -92°; C3-C4-N5-H23 36°, 0.34
- 3: C1-C2-C3-C4 83°; C3-C4-N5-H23 29°, 2.07
- 4: C1-C2-C3-C4 -77°; C3-C4-N5-H23 164°, 2.92

### CCc1c(N)cccc1Cc1cc(Cl)on1

- 1: C1-C2-C3-C4 -75°; C3-C4-N5-H22 -157°; C8-C9-C10-C11 109°; C9-C10-C11-C12 -51°, 0.00
- 2: C1-C2-C3-C4 -79°; C3-C4-N5-H22 32°; C8-C9-C10-C11 109°; C9-C10-C11-C12 -50°, 0.10
- 3: C1-C2-C3-C4 -80°; C3-C4-N5-H22 -159°; C8-C9-C10-C11 -102°; C9-C10-C11-C12 48°, 0.48
- 4: C1-C2-C3-C4 85°; C3-C4-N5-H22 -164°; C8-C9-C10-C11 86°; C9-C10-C11-C12 46°, 1.53

### CCc1c(N)ncc2c1[C@H](F)[C@H]2[C@](C)(CC)CO

- 1: C1-C2-C3-C4 171°; C3-C4-N5-H24 33°; C10-C12-C13-C14 -61°; C12-C13-C15-C16 59°; C12-C13-C17-O18 -64°, 0.00
- 2: C1-C2-C3-C4 172°; C3-C4-N5-H24 32°; C10-C12-C13-C14 174°; C12-C13-C15-C16 -177°; C12-C13-C17-O18 70°, 0.27
- 3: C1-C2-C3-C4 178°; C3-C4-N5-H24 -29°; C10-C12-C13-C14 -61°; C12-C13-C15-C16 59°; C12-C13-C17-O18 -65°, 0.28
- 4: C1-C2-C3-C4 171°; C3-C4-N5-H24 167°; C10-C12-C13-C14 54°; C12-C13-C15-C16 -176°; C12-C13-C17-O18 64°, 0.43
- 5: C1-C2-C3-C4 -83°; C3-C4-N5-H24 167°; C10-C12-C13-C14 58°; C12-C13-C15-C16 -60°; C12-C13-C17-O18 177°, 0.85

### CCc1c(N)ncc2c1[C@H](F)[C@H]2[C@@](C)(CC)CO

- 1: C1-C2-C3-C4 -84°; C3-C4-N5-H24 167°; C10-C12-C13-C14 178°; C12-C13-C15-C16 177°; C12-C13-C17-O18 -68°, 0.00
- 2: C1-C2-C3-C4 76°; C3-C4-N5-H24 31°; C10-C12-C13-C14 179°; C12-C13-C15-C16 177°; C12-C13-C17-O18 -67°, 0.10
- 3: C1-C2-C3-C4 -76°; C3-C4-N5-H24 -164°; C10-C12-C13-C14 -177°; C12-C13-C15-C16 -53°; C12-C13-C17-O18 -62°, 0.15
- 4: C1-C2-C3-C4 -83°; C3-C4-N5-H24 167°; C10-C12-C13-C14 61°; C12-C13-C15-C16 -178°; C12-C13-C17-O18 -57°, 0.31
- 5: C1-C2-C3-C4 179°; C3-C4-N5-H24 -30°; C10-C12-C13-C14 -58°; C12-C13-C15-C16 177°; C12-C13-C17-O18 -65°, 0.74

### CCc1c(N)ncc2c1[C@H](F)[C@@H]2[C@](C)(CC)CO

- 1: C1-C2-C3-C4 -76°; C3-C4-N5-H24 -30°; C10-C12-C13-C14 -53°; C12-C13-C15-C16 -172°; C12-C13-C17-O18 61°, 0.00
- 2: C1-C2-C3-C4 75°; C3-C4-N5-H24 165°; C10-C12-C13-C14 -54°; C12-C13-C15-C16 -176°; C12-C13-C17-O18 60°, 0.18
- 3: C1-C2-C3-C4 179°; C3-C4-N5-H24 -29°; C10-C12-C13-C14 -174°; C12-C13-C15-C16 180°; C12-C13-C17-O18 85°, 0.57
- 4: C1-C2-C3-C4 -83°; C3-C4-N5-H24 33°; C10-C12-C13-C14 65°; C12-C13-C15-C16 172°; C12-C13-C17-O18 -60°, 0.93
- 5: C1-C2-C3-C4 -83°; C3-C4-N5-H24 33°; C10-C12-C13-C14 -53°; C12-C13-C15-C16 -62°; C12-C13-C17-O18 173°, 1.01